Relaxed molecules, calculated positions (Å). Atoms in no particular order

| atom | x (Å) | y (Å) | z (Å) |
| --- | --- | --- | --- |
| C1 | 0.492 | -0.503 | -0.080 |
| H2 | 1.776 | -0.478 | 1.614 |
| O3 | -2.770 | 1.461 | -0.325 |
| C4 | 0.952 | -1.817 | -0.641 |
| H5 | -1.298 | -0.742 | -1.068 |
| O6 | -0.853 | 2.182 | 0.782 |
| H7 | 2.384 | 0.413 | 0.233 |
| H8 | 1.079 | 1.103 | 1.212 |
| C9 | -0.739 | -0.078 | -0.408 |
| B10 | -1.470 | 1.229 | 0.033 |
| H11 | 0.216 | -2.291 | -1.289 |
| C12 | 1.483 | 0.187 | 0.802 |
| F13 | 2.101 | -1.652 | -1.352 |
| H14 | -3.158 | 0.757 | -0.843 |
| H15 | -1.445 | 2.916 | 0.963 |
| F16 | 1.246 | -2.684 | 0.368 |

Bonds of each atom but hydrogen, with their lengths:
C1: C4 1.501, C9 1.343, C12 1.495
O3: B10 1.368, H14 0.956
C4: C1 1.501, H11 1.089, F13 1.361, F16 1.362
O6: B10 1.360, H15 0.960
C9: C1 1.343, H5 1.090, B10 1.561
B10: O3 1.368, O6 1.360, C9 1.561
C12: C1 1.495, H2 1.090, H7 1.089, H8 1.082
F13: C4 1.361
F16: C4 1.362

Double bond: C1=C9

C1=C9 E: C4 and B10 on opposite sides

SMILES: C/C(=C\B(O)O)C(F)F

Atoms in the order of the SMILES: C12, C1, C9, B10, O3, O6, C4, F16, F13


| atom | x (Å) | y (Å) | z (Å) |
| --- | --- | --- | --- |
| O1 | -1.466 | 0.450 | 0.016 |
| H2 | 1.317 | 3.285 | -3.054 |
| C3 | -0.094 | -1.502 | 1.723 |
| O4 | -1.352 | -1.891 | 1.945 |
| H5 | -3.509 | 0.616 | 2.507 |
| N6 | 0.809 | 2.438 | -3.242 |
| H7 | 0.889 | -2.003 | -2.225 |
| C8 | -2.127 | -0.988 | 2.745 |
| O9 | 0.449 | -2.333 | 0.839 |
| H10 | -0.785 | 1.047 | -0.332 |
| H11 | 2.369 | -1.622 | 1.183 |
| C12 | -2.856 | 0.023 | 1.870 |
| H13 | 2.135 | -2.781 | -0.148 |
| C14 | 1.738 | -1.895 | 0.341 |
| C15 | 1.580 | -0.758 | -0.619 |
| C16 | 1.098 | -0.989 | -1.908 |
| H17 | -3.450 | -0.509 | 1.129 |
| O18 | 0.454 | -0.568 | 2.247 |
| C19 | 0.862 | 0.058 | -2.784 |
| H20 | 0.478 | -0.140 | -3.777 |
| C21 | 1.589 | 1.615 | -1.100 |
| C22 | 1.106 | 1.378 | -2.390 |
| C23 | -1.910 | 0.970 | 1.174 |
| H24 | 1.774 | 2.631 | -0.776 |
| C25 | 1.825 | 0.557 | -0.231 |
| H26 | 0.812 | 2.207 | -4.221 |
| H27 | -1.481 | -0.492 | 3.465 |
| H28 | -2.848 | -1.614 | 3.261 |
| H29 | 2.171 | 0.758 | 0.773 |
| O30 | -1.579 | 2.047 | 1.591 |

Bonds of each atom but hydrogen, with their lengths:
O1: H10 0.970, C23 1.345
C3: O4 1.335, O9 1.329, O18 1.203
O4: C3 1.335, C8 1.434
N6: H2 1.005, C22 1.392, H26 1.006
C8: O4 1.434, C12 1.523, H27 1.087, H28 1.085
O9: C3 1.329, C14 1.450
C12: H5 1.088, C8 1.523, H17 1.089, C23 1.509
C14: O9 1.450, H11 1.087, H13 1.087, C15 1.496
C15: C14 1.496, C16 1.395, C25 1.393
C16: H7 1.083, C15 1.395, C19 1.385
O18: C3 1.203
C19: C16 1.385, H20 1.083, C22 1.399
C21: C22 1.398, H24 1.082, C25 1.389
C22: N6 1.392, C19 1.399, C21 1.398
C23: O1 1.345, C12 1.509, O30 1.201
C25: C15 1.393, C21 1.389, H29 1.081
O30: C23 1.201

Double bonds: C3=O18, C23=O30
Aromatic bonds: C15:C16, C15:C25, C16:C19, C19:C22, C21:C22, C21:C25

SMILES: Nc1ccc(COC(=O)OCCC(=O)O)cc1

Atoms in the order of the SMILES: N6, C22, C19, C16, C15, C14, O9, C3, O18, O4, C8, C12, C23, O30, O1, C25, C21


| atom | x (Å) | y (Å) | z (Å) |
| --- | --- | --- | --- |
| H1 | -1.511 | -1.613 | -1.200 |
| C2 | 0.303 | 1.267 | -2.667 |
| H3 | -0.288 | 1.268 | 1.676 |
| H4 | 1.570 | -1.964 | 2.700 |
| O5 | 0.265 | 0.880 | 2.436 |
| C6 | 0.003 | -0.875 | 0.888 |
| C7 | -0.744 | -0.026 | 0.037 |
| O8 | -0.995 | 1.171 | 0.317 |
| H9 | -2.081 | 0.022 | -1.621 |
| H10 | -0.610 | 1.739 | -3.021 |
| H11 | 1.655 | -0.574 | 3.709 |
| C12 | 0.487 | -0.362 | 2.078 |
| N13 | 1.189 | -1.081 | 2.979 |
| H14 | 0.213 | -1.895 | 0.609 |
| C15 | -1.228 | -0.564 | -1.285 |
| H16 | 1.096 | 1.423 | -3.393 |
| H17 | 0.593 | 1.700 | -1.712 |
| S18 | 0.083 | -0.515 | -2.529 |

Bonds of each atom but hydrogen, with their lengths:
C2: H10 1.087, H16 1.086, H17 1.088, S18 1.801
O5: H3 1.017, C12 1.311
C6: C7 1.415, C12 1.383, H14 1.078
C7: C6 1.415, O8 1.255, C15 1.507
O8: C7 1.255
C12: O5 1.311, C6 1.383, N13 1.350
N13: H4 1.001, H11 1.004, C12 1.350
C15: H1 1.090, C7 1.507, H9 1.088, S18 1.808
S18: C2 1.801, C15 1.808

Double bonds: C6=C12, C7=O8

C6=C12 Z: C7 and O5 on the same side

SMILES: CSCC(=O)/C=C(/N)O

Atoms in the order of the SMILES: C2, S18, C15, C7, O8, C6, C12, N13, O5


| atom | x (Å) | y (Å) | z (Å) |
| --- | --- | --- | --- |
| H1 | -1.020 | -1.939 | -0.307 |
| O2 | -1.459 | 2.158 | 1.402 |
| H3 | 2.257 | -1.269 | -1.363 |
| C4 | 1.444 | 0.770 | -1.604 |
| C5 | 1.318 | -0.725 | -1.264 |
| H6 | -0.525 | 0.536 | 2.383 |
| H7 | 0.350 | -2.912 | 0.234 |
| C8 | 0.743 | -0.784 | 0.162 |
| H9 | 0.118 | 2.433 | -0.744 |
| C10 | -0.850 | 0.868 | 1.402 |
| H11 | 2.447 | 1.149 | -1.391 |
| C12 | 0.443 | 1.405 | -0.678 |
| H13 | 1.557 | -0.832 | 0.895 |
| H14 | -2.980 | 0.801 | 2.006 |
| C15 | -2.296 | 1.019 | 1.196 |
| H16 | 1.246 | 0.977 | -2.656 |
| C17 | 0.064 | 0.562 | 0.286 |
| C18 | -0.181 | -1.973 | 0.390 |
| H19 | 0.596 | -1.183 | -1.942 |
| H20 | -2.684 | 0.919 | 0.190 |
| H21 | -0.585 | -1.982 | 1.404 |

Bonds of each atom but hydrogen, with their lengths:
O2: C10 1.427, C15 1.428
C4: C5 1.538, H11 1.093, C12 1.504, H16 1.090
C5: H3 1.090, C4 1.538, C8 1.539, H19 1.091
C8: C5 1.539, H13 1.096, C17 1.513, C18 1.523
C10: O2 1.427, H6 1.085, C15 1.468, C17 1.475
C12: C4 1.504, H9 1.080, C17 1.336
C15: O2 1.428, C10 1.468, H14 1.082, H20 1.083
C17: C8 1.513, C10 1.475, C12 1.336
C18: H1 1.091, H7 1.090, C8 1.523, H21 1.092

Double bond: C12=C17

SMILES: C[C@H]1CCC=C1[C@@H]1CO1

Atoms in the order of the SMILES: C18, C8, C5, C4, C12, C17, C10, C15, O2


| atom | x (Å) | y (Å) | z (Å) |
| --- | --- | --- | --- |
| H1 | -1.261 | -0.995 | 2.376 |
| C2 | -1.329 | -1.304 | -0.967 |
| H3 | 1.466 | 3.570 | 0.448 |
| C4 | -1.018 | -0.146 | 1.729 |
| C5 | 2.113 | 2.963 | 1.078 |
| O6 | 2.318 | 0.298 | -0.562 |
| H7 | -2.028 | 1.080 | 0.278 |
| P8 | 0.978 | 0.867 | 0.079 |
| C9 | -2.540 | -0.970 | -0.105 |
| H10 | -2.820 | -1.864 | 0.463 |
| H11 | 0.997 | -0.903 | 1.576 |
| C12 | -2.226 | 0.175 | 0.854 |
| H13 | 0.735 | -1.900 | -0.716 |
| O14 | 1.508 | 1.686 | 1.322 |
| C15 | -0.126 | -1.653 | -0.095 |
| H16 | -0.780 | 0.693 | 2.382 |
| O17 | 0.159 | 1.616 | -0.878 |
| H18 | -0.368 | -2.555 | 0.477 |
| H19 | 1.904 | 0.979 | -2.483 |
| C20 | 0.216 | -0.538 | 0.905 |
| H21 | -1.088 | -0.437 | -1.586 |
| H22 | -1.957 | -3.569 | -1.280 |
| H23 | 3.498 | 0.220 | -2.215 |
| H24 | 3.080 | 2.828 | 0.598 |
| H25 | -3.092 | 0.374 | 1.488 |
| H26 | 2.038 | -0.786 | -2.310 |
| S27 | -1.674 | -2.614 | -2.175 |
| H28 | -3.386 | -0.718 | -0.744 |
| H29 | 2.244 | 3.433 | 2.045 |
| C30 | 2.437 | 0.173 | -1.987 |

Bonds of each atom but hydrogen, with their lengths:
C2: C9 1.524, C15 1.526, H21 1.092, S27 1.815
C4: H1 1.095, C12 1.526, H16 1.089, C20 1.535
C5: H3 1.088, O14 1.434, H24 1.088, H29 1.083
O6: P8 1.591, C30 1.435
P8: O6 1.591, O14 1.580, O17 1.465, C20 1.799
C9: C2 1.524, H10 1.096, C12 1.526, H28 1.090
C12: C4 1.526, H7 1.091, C9 1.526, H25 1.092
O14: C5 1.434, P8 1.580
C15: C2 1.526, H13 1.090, H18 1.095, C20 1.536
O17: P8 1.465
C20: C4 1.535, P8 1.799, H11 1.092, C15 1.536
S27: C2 1.815, H22 1.339
C30: O6 1.435, H19 1.086, H23 1.086, H26 1.088

Double bond: P8=O17

C2 [C@H]: H21, S27, C15 anticlockwise seen from C9

SMILES: COP(=O)(OC)[C@H]1CCC[C@H](S)C1

Atoms in the order of the SMILES: C5, O14, P8, O17, O6, C30, C20, C4, C12, C9, C2, S27, C15


| atom | x (Å) | y (Å) | z (Å) |
| --- | --- | --- | --- |
| H1 | -2.170 | -1.110 | -1.712 |
| O2 | -0.215 | -1.138 | 0.062 |
| C3 | 2.144 | -2.626 | 0.981 |
| H4 | 1.866 | -0.757 | -1.016 |
| H5 | -1.580 | -2.585 | -2.514 |
| C6 | -1.652 | 1.612 | 0.696 |
| O7 | 1.503 | -1.496 | 1.557 |
| H8 | 2.966 | -2.325 | 0.335 |
| C9 | -2.326 | 2.550 | -0.076 |
| C10 | 0.383 | 2.570 | -0.071 |
| H11 | 1.399 | 1.048 | 1.946 |
| H12 | 1.438 | -3.235 | 0.416 |
| H13 | -0.104 | 0.197 | 2.311 |
| N14 | -1.717 | 3.471 | -0.827 |
| C15 | -0.381 | 3.464 | -0.811 |
| H16 | 0.103 | 4.215 | -1.423 |
| H17 | -3.409 | 2.565 | -0.091 |
| C18 | -0.217 | -1.693 | -1.153 |
| C19 | -0.261 | 1.611 | 0.706 |
| H20 | -2.105 | -2.615 | -0.807 |
| H21 | 1.462 | 2.612 | -0.110 |
| C22 | -1.611 | -2.034 | -1.581 |
| O23 | 1.883 | -0.132 | -0.271 |
| C24 | 0.508 | 0.602 | 1.508 |
| H25 | -2.207 | 0.890 | 1.280 |
| C26 | 0.993 | -0.571 | 0.672 |
| O27 | 0.773 | -1.892 | -1.826 |
| H28 | 2.530 | -3.203 | 1.814 |

Bonds of each atom but hydrogen, with their lengths:
O2: C18 1.336, C26 1.467
C3: O7 1.421, H8 1.088, H12 1.090, H28 1.084
C6: C9 1.389, C19 1.391, H25 1.082
O7: C3 1.421, C26 1.378
C9: C6 1.389, N14 1.335, H17 1.083
C10: C15 1.389, C19 1.392, H21 1.081
N14: C9 1.335, C15 1.336
C15: C10 1.389, N14 1.336, H16 1.083
C18: O2 1.336, C22 1.498, O27 1.214
C19: C6 1.391, C10 1.392, C24 1.501
C22: H1 1.088, H5 1.084, C18 1.498, H20 1.087
O23: H4 0.973, C26 1.369
C24: H11 1.088, H13 1.088, C19 1.501, C26 1.520
C26: O2 1.467, O7 1.378, O23 1.369, C24 1.520
O27: C18 1.214

Double bond: C18=O27
Aromatic bonds: C6:C9, C6:C19, C9:N14, C10:C15, C10:C19, N14:C15

SMILES: CO[C@](O)(Cc1ccncc1)OC(C)=O

Atoms in the order of the SMILES: C3, O7, C26, O23, C24, C19, C6, C9, N14, C15, C10, O2, C18, C22, O27


| atom | x (Å) | y (Å) | z (Å) |
| --- | --- | --- | --- |
| H1 | 0.235 | -0.546 | 3.127 |
| H2 | 1.167 | 2.325 | 0.940 |
| H3 | -2.744 | -0.320 | -0.510 |
| O4 | 3.614 | -1.999 | 0.024 |
| H5 | -3.683 | 1.710 | -3.299 |
| C6 | 1.451 | -1.346 | -1.249 |
| C7 | -1.526 | 1.417 | -0.900 |
| H8 | 1.898 | -1.613 | -2.203 |
| C9 | 2.021 | -0.697 | 1.967 |
| H10 | 1.195 | 0.927 | 3.051 |
| O11 | -2.179 | 1.904 | -1.986 |
| H12 | -0.158 | 3.055 | -1.017 |
| C13 | -1.890 | 0.266 | -0.209 |
| H14 | -3.026 | 0.161 | -2.729 |
| C15 | 0.821 | 0.088 | 2.461 |
| H16 | 2.625 | -0.110 | 1.277 |
| C17 | 0.313 | 1.740 | 0.622 |
| H18 | -4.078 | 1.129 | -1.666 |
| H19 | 2.655 | -1.029 | 2.787 |
| H20 | 1.630 | -0.299 | -1.024 |
| C21 | -0.418 | 2.157 | -0.476 |
| C22 | -0.030 | 0.580 | 1.325 |
| C23 | -1.137 | -0.139 | 0.894 |
| H24 | -1.418 | -1.044 | 1.418 |
| S25 | 2.233 | -2.350 | -0.033 |
| O26 | 1.526 | -1.881 | 1.300 |
| C27 | -3.305 | 1.174 | -2.435 |
| O28 | 1.823 | -3.695 | -0.219 |
| H29 | 0.388 | -1.562 | -1.242 |

Bonds of each atom but hydrogen, with their lengths:
O4: S25 1.426
C6: H8 1.087, H20 1.086, S25 1.760, H29 1.085
C7: O11 1.358, C13 1.391, C21 1.398
C9: C15 1.517, H16 1.089, H19 1.088, O26 1.446
O11: C7 1.358, C27 1.415
C13: H3 1.079, C7 1.391, C23 1.396
C15: H1 1.090, C9 1.517, H10 1.092, C22 1.502
C17: H2 1.083, C21 1.383, C22 1.399
C21: C7 1.398, H12 1.080, C17 1.383
C22: C15 1.502, C17 1.399, C23 1.389
C23: C13 1.396, C22 1.389, H24 1.083
S25: O4 1.426, C6 1.760, O26 1.580, O28 1.418
O26: C9 1.446, S25 1.580
C27: H5 1.085, O11 1.415, H14 1.091, H18 1.091
O28: S25 1.418

Double bonds: O4=S25, S25=O28
Aromatic bonds: C7:C13, C7:C21, C13:C23, C17:C21, C17:C22, C22:C23

SMILES: COc1ccc(CCOS(C)(=O)=O)cc1

Atoms in the order of the SMILES: C27, O11, C7, C13, C23, C22, C15, C9, O26, S25, C6, O4, O28, C17, C21


| atom | x (Å) | y (Å) | z (Å) |
| --- | --- | --- | --- |
| O1 | 1.169 | 1.314 | -2.224 |
| H2 | -1.285 | 1.235 | -1.391 |
| C3 | -0.545 | -0.132 | 0.064 |
| H4 | -0.164 | 3.276 | -0.365 |
| Cl5 | -2.320 | 1.861 | 0.612 |
| C6 | -0.042 | -2.425 | -0.520 |
| H7 | -0.350 | 0.357 | 2.147 |
| H8 | 0.048 | -3.219 | -1.245 |
| C9 | 0.247 | -2.669 | 0.808 |
| C10 | -0.247 | -0.415 | 1.397 |
| H11 | 0.380 | -1.927 | 2.808 |
| C12 | 0.207 | 2.255 | -0.237 |
| H13 | 0.654 | 2.213 | 0.758 |
| F14 | 0.634 | -3.901 | 1.173 |
| H15 | -0.653 | -0.925 | -1.923 |
| H16 | 2.203 | 2.633 | -1.120 |
| C17 | -0.931 | 1.257 | -0.365 |
| C18 | 1.282 | 2.044 | -1.270 |
| C19 | 0.152 | -1.688 | 1.780 |
| C20 | -0.440 | -1.143 | -0.886 |

Bonds of each atom but hydrogen, with their lengths:
O1: C18 1.207
C3: C10 1.395, C17 1.504, C20 1.391
Cl5: C17 1.802
C6: H8 1.079, C9 1.381, C20 1.391
C9: C6 1.381, F14 1.342, C19 1.384
C10: C3 1.395, H7 1.081, C19 1.388
C12: H4 1.094, H13 1.092, C17 1.519, C18 1.506
F14: C9 1.342
C17: H2 1.086, C3 1.504, Cl5 1.802, C12 1.519
C18: O1 1.207, C12 1.506, H16 1.103
C19: C9 1.384, C10 1.388, H11 1.080
C20: C3 1.391, C6 1.391, H15 1.081

Double bond: O1=C18
Aromatic bonds: C3:C10, C3:C20, C6:C9, C6:C20, C9:C19, C10:C19

C17 [C@H]: H2, Cl5, C3 anticlockwise seen from C12

SMILES: O=CC[C@H](Cl)c1ccc(F)cc1

Atoms in the order of the SMILES: O1, C18, C12, C17, Cl5, C3, C20, C6, C9, F14, C19, C10